Calculated electron affinities of radicals (gas phase, 298.15 K, ±1.8 kJ/mol)

| radical | anion | electron affinity (kJ/mol) |
| --- | --- | --- |
| CSCC(Br)=N[O] | CSCC(Br)=N[O-] | 231.7 |